# Computed reaction enthalpies from bond strengths (gas phase, 298.15 K, bond dissociation enthalpies in kJ/mol, from a machine-learned potential, ±2 kJ/mol)

O=C=CC=CO + C -> CC=C=O + C=CO
Broken: C-C in O=C=CC=CO 450.0, C-H in C 438.0
Formed: C-C in CC=C=O 385.8, C-H in C=CO 473.3
ΔH = 888.0 - 859.1 = 28.9 kJ/mol

O=C=CC=Cc1ccc(Cl)cc1 + C -> Cc1ccc(Cl)cc1 + C=CC=C=O
Broken: C-C in O=C=CC=Cc1ccc(Cl)cc1 496.4, C-H in C 438.0
Formed: C-C in Cc1ccc(Cl)cc1 434.6, C-H in C=CC=C=O 469.7
ΔH = 934.4 - 904.3 = 30.1 kJ/mol